Heats of reaction, calculated (gas phase, 298.15 K, ±0.03 eV)

| reaction | reaction enthalpy (eV) |
| --- | --- |
| O=C1C=CC=CC1CO + ClCl ⇌ O=C1C=CC=CC1(Cl)CO + Cl | -1.164 |
| O=C1C=CC=CC1CO + [H][H] ⇌ OCC1C=CC=CC1O | -0.421 |